Bonds broken and formed (computed, isolated molecules, 298.15 K, bond dissociation enthalpies in kJ/mol, ±2 kJ/mol)

C=Cc1cnccc1N + ClCl (chlorine) → Nc1ccncc1Cl + C=CCl (vinyl chloride): ΔH -79 kJ/mol
  broken: C-C in C=Cc1cnccc1N 487, Cl-Cl in ClCl (chlorine) 242
  formed: C-Cl in Nc1ccncc1Cl 412, C-Cl in C=CCl (vinyl chloride) 396

O=[N+]([O-])c1ccc(CP(=O)(O)O)cc1 + Cl (hydrogen chloride) → O=[N+]([O-])c1ccc(C(Cl)P(=O)(O)O)cc1 + [H][H] (hydrogen): ΔH 87 kJ/mol
  broken: C-H in O=[N+]([O-])c1ccc(CP(=O)(O)O)cc1 385, Cl-H in Cl (hydrogen chloride) 431
  formed: C-Cl in O=[N+]([O-])c1ccc(C(Cl)P(=O)(O)O)cc1 294, H-H in [H][H] (hydrogen) 435

CSN1CCOC(N)C1 + [H][H] (hydrogen) → C (methane) + NC1CN(S)CCO1: ΔH -55 kJ/mol
  broken: C-S in CSN1CCOC(N)C1 245, H-H in [H][H] (hydrogen) 435
  formed: C-H in C (methane) 438, S-H in NC1CN(S)CCO1 297

N#CC=CC1CO1 + Cl (hydrogen chloride) → N#CC=CCl + C1CO1 (ethylene oxide): ΔH 57 kJ/mol
  broken: C-C in N#CC=CC1CO1 462, Cl-H in Cl (hydrogen chloride) 431
  formed: C-Cl in N#CC=CCl 401, C-H in C1CO1 (ethylene oxide) 435